Conformers, calculated (isolated molecules, atoms numbered as in the SMILES, hydrogens last, ±0.1 kcal/mol):

CS(=O)(=O)[C@@H]1N[C@@H]2CN[C@@H](C(F)F)N[C@@]2(Cl)[C@H]1Oc1nn[nH]n1:

conformer: shape | energy above the lowest (kcal/mol)
1: C1-S2-C5-N6 -76°; N9-C10-C11-F12 59°; C15-C17-O18-C19 -86°; C17-O18-C19-N20 -173°; N6 on C7 equatorial; C11 on C10 equatorial; Cl16 on C15 axial; C17 on C15 equatorial | 0.00
2: C1-S2-C5-N6 -75°; N9-C10-C11-F12 -68°; C15-C17-O18-C19 -86°; C17-O18-C19-N20 8°; N6 on C7 equatorial; C11 on C10 equatorial; Cl16 on C15 axial; C17 on C15 equatorial | 0.84
3: C1-S2-C5-N6 62°; N9-C10-C11-F12 176°; C15-C17-O18-C19 -85°; C17-O18-C19-N20 6°; N6 on C7 equatorial; C11 on C10 equatorial; Cl16 on C15 axial; C17 on C15 equatorial | 2.34
4: C1-S2-C5-N6 -113°; N9-C10-C11-F12 59°; C15-C17-O18-C19 -176°; C17-O18-C19-N20 -13°; N6 on C7 equatorial; C11 on C10 equatorial; Cl16 on C15 axial; C17 on C15 equatorial; hydrogen bond N6-H···O3 2.15 Å | 2.71
5: C1-S2-C5-N6 62°; N9-C10-C11-F12 -64°; C15-C17-O18-C19 -85°; C17-O18-C19-N20 8°; N6 on C7 equatorial; C11 on C10 equatorial; Cl16 on C15 axial; C17 on C15 equatorial | 3.39

CS(=O)(=O)[C@@H]1N[C@@H]2CN[C@@H](C(F)F)N[C@]2(Cl)[C@@H]1Oc1nn[nH]n1:

1: C1-S2-C5-N6 -60°; N9-C10-C11-F12 57°; C15-C17-O18-C19 159°; C17-O18-C19-N20 1°; hydrogen bond N6-H···N9 2.24 Å; hydrogen bond N14-H···O3 2.27 Å | 0.00
2: C1-S2-C5-N6 48°; N9-C10-C11-F12 63°; C15-C17-O18-C19 97°; C17-O18-C19-N20 -11° | 0.99
3: C1-S2-C5-N6 -163°; N9-C10-C11-F12 178°; C15-C17-O18-C19 82°; C17-O18-C19-N20 62° | 1.25
4: C1-S2-C5-N6 -154°; N9-C10-C11-F12 -166°; C15-C17-O18-C19 155°; C17-O18-C19-N20 -174°; hydrogen bond N14-H···O3 2.06 Å | 1.91
5: C1-S2-C5-N6 53°; N9-C10-C11-F12 -54°; C15-C17-O18-C19 81°; C17-O18-C19-N20 15° | 3.50

CS(=O)(=O)[C@@H]1NC[C@H](F)[C@H]1F:

1: C1-S2-C5-N6 53° | 0.00
2: C1-S2-C5-N6 -70° | 0.51
3: C1-S2-C5-N6 -169° | 0.67
4: C1-S2-C5-N6 -74° | 2.45
5: C1-S2-C5-N6 71° | 2.59

CS(=O)(=O)[C@@H]1NC[C@H](O)[C@@H]1C=O:

1: C1-S2-C5-N6 52°; C7-C8-O9-H21 -170°; C8-C10-C11-O12 -4°; hydrogen bond O9-H···O12 1.99 Å | 0.00
2: C1-S2-C5-N6 -58°; C7-C8-O9-H21 -54°; C8-C10-C11-O12 123°; hydrogen bond O9-H···O3 1.91 Å | 0.54
3: C1-S2-C5-N6 -56°; C7-C8-O9-H21 -165°; C8-C10-C11-O12 15°; hydrogen bond O9-H···O12 1.94 Å | 0.91
4: C1-S2-C5-N6 47°; C7-C8-O9-H21 -171°; C8-C10-C11-O12 11°; hydrogen bond O9-H···O12 1.97 Å | 1.05
5: C1-S2-C5-N6 -68°; C7-C8-O9-H21 -62°; C8-C10-C11-O12 -14°; hydrogen bond O9-H···O12 2.05 Å | 1.91